Computed bond strengths of Fc1ccc2cc(C(F)(F)F)oc2c1 (gas phase, 298.15 K, ±2 kJ/mol)

| bond | radicals formed | bond dissociation enthalpy (kJ/mol) |
| --- | --- | --- |
| C-F | [F] (fluorine atom) + FC(F)(F)c1cc2cc[c]cc2o1 | 527.3 |
| C-H | Fc1ccc2[c]c(C(F)(F)F)oc2c1 + [H] (hydrogen atom) | 508.0 |
| C-H | Fc1[c]c2oc(C(F)(F)F)cc2cc1 + [H] (hydrogen atom) | 494.9 |
| C-F | F[C](F)c1cc2ccc(F)cc2o1 + [F] (fluorine atom) | 489.3 |
| C-H | Fc1[c]cc2cc(C(F)(F)F)oc2c1 + [H] (hydrogen atom) | 485.1 |
| C-C | Fc1ccc2c[c]oc2c1 + F[C](F)F | 480.5 |
| C-H | Fc1c[c]c2cc(C(F)(F)F)oc2c1 + [H] (hydrogen atom) | 477.9 |